Enthalpies of isomers, calculated (isolated molecules, 298.15 K)

**C7H7N3O2 (±0.5 kcal/mol)**

isomer: relative enthalpy (kcal/mol)
- O=[N+]([O-])[C@H]1CCc2nccnc21: 47.3
- O/N=C\c1ncnc2c1OCC2: 31.1
- Nc1cc(CO)cc2onnc12: 17.8
- c1coc(CCc2nnco2)n1: 9.3
- CC(=O)Nc1cc(C=O)cnn1: 0.0

**C7H13O2P (±0.2 kcal/mol)**

- C[C@H](O)/C=C\C(=O)P(C)C: 0.0
- C[C@H](O)/C=C/C(=O)P(C)C: 0.0

**C6H6N2O2 (±0.5 kcal/mol)**

- O=NOCc1ccncc1: 66.2
- O=[N+]([O-])Cc1ccncc1: 65.1
- C#CCOC(=O)[C@H](N)C#N: 52.4
- N#C/C=N/C(=O)C[C@H]1CO1: 52.0
- N#CCC(=O)/N=C\[C@H]1CO1: 46.5
- C#CCNC(=O)OCC#N: 43.0
- C#CCOC(=O)NCC#N: 42.5
- COC(=O)CC(C#N)C#N: 14.4
- CC(=O)OCC(C#N)C#N: 12.3
- N#CCCOC(=O)CC#N: 9.6
- N#CC(C#N)CCC(=O)O: 1.5
- N#CCC[C@H](C#N)C(=O)O: 0.0

**C7H17FN2OSi (±0.5 kcal/mol)**

- C[Si](C)(C)CN1CN[C@](O)(F)C1: 13.3
- C[Si](C)(C)CNC(=O)[C@H](N)CF: 0.0

**C14H17NOS (±0.3 kcal/mol)**

- O=C(N[C@H]1C[C@H]2CCS[C@@H]2C1)c1ccccc1: 8.1
- O=C(N[C@H]1C[C@@H]2CCS[C@H]2C1)c1ccccc1: 7.6
- O=C(N[C@H]1C[C@H]2CCS[C@H]2C1)c1ccccc1: 0.5
- O=C(N[C@H]1C[C@@H]2CCS[C@@H]2C1)c1ccccc1: 0.0

**C9H12O3 (±0.2 kcal/mol)**

- CC(=O)COC(=O)/C=C/C1CC1: 0.5
- CC(=O)COC(=O)/C=C\C1CC1: 0.0